## Electron affinities of radicals (calculated, isolated molecules, 298.15 K, ±1.9 kJ/mol)

radical: anion | electron affinity (kJ/mol)
COC(=O)C=C(C)[S]: COC(=O)C=C(C)[S-] | 265